One bond to hydrogen stretched or pressed, calculated positions (Å) and forces (eV/Å, ±0.009). Atoms in the order of the SMILES, hydrogens last

| molecule | bond | relaxed length (Å) | length (Å) | force on H, away from its neighbour (eV/Å) | energy above the relaxed shape (eV) |
| --- | --- | --- | --- | --- | --- |
| C=CC/C=N\CC(C)(C)C | C6–H18 | 1.096 | 0.964 | 6.141 | 0.353 |
| CC(C)CC(=O)CCN | C8–H21 | 1.089 | 1.199 | -2.614 | 0.159 |
| CC(=O)N[C@@H]1C(=O)OC[C@@H]1C1CC1 | C9–H20 | 1.090 | 1.003 | 3.693 | 0.148 |
| C=C(CO/C=C/CCl)c1ccc(Cl)cc1 | C11–H25 | 1.080 | 0.993 | 3.942 | 0.157 |

## C=CC/C=N\CC(C)(C)C

27
positions, forces
C 2.882 0.707 -0.916 -0.010 -0.007 0.000
C 2.753 1.637 0.029 -0.005 -0.022 -0.004
C 2.010 1.465 1.327 -0.047 0.033 -0.010
C 1.575 0.046 1.584 -0.016 -0.023 -0.019
N 0.483 -0.507 1.244 0.051 -0.116 0.111
C -0.503 0.279 0.513 -2.578 -3.718 3.603
C -1.445 -0.617 -0.294 -0.091 -0.071 0.106
C -0.636 -1.445 -1.287 0.030 0.002 -0.010
C -2.418 0.283 -1.049 0.007 -0.005 0.008
C -2.216 -1.539 0.645 -0.020 -0.028 -0.035
H 3.431 0.915 -1.823 -0.002 0.001 -0.005
H 2.445 -0.277 -0.811 0.005 0.012 0.005
H 3.205 2.610 -0.123 0.006 0.009 -0.001
H 1.148 2.137 1.339 0.018 -0.017 -0.003
H 2.658 1.783 2.145 0.007 0.010 0.012
H 2.292 -0.584 2.108 -0.005 0.001 -0.005
H -1.095 0.848 1.239 -0.050 -0.074 0.050
H -0.086 0.910 -0.085 2.702 3.996 -3.800
H 0.061 -2.100 -0.764 -0.005 0.009 -0.003
H -0.063 -0.799 -1.957 -0.004 -0.006 0.002
H -1.297 -2.062 -1.897 0.000 -0.003 0.000
H -3.126 -0.317 -1.622 0.004 0.003 -0.011
H -1.890 0.938 -1.744 -0.001 0.007 -0.003
H -2.989 0.907 -0.359 -0.003 0.004 0.003
H -2.836 -0.959 1.332 0.008 -0.003 0.004
H -2.871 -2.201 0.077 0.002 0.002 0.008
H -1.530 -2.147 1.232 -0.007 0.006 -0.003

## CC(C)CC(=O)CCN

24
positions, forces
C 1.992 1.379 0.866 -0.001 -0.030 0.015
C 1.603 -0.082 1.064 -0.009 0.047 -0.013
C 2.034 -0.572 2.440 0.008 -0.002 0.038
C 0.103 -0.271 0.886 0.003 0.025 0.002
C -0.397 -0.066 -0.526 0.023 0.002 -0.058
O 0.349 -0.082 -1.484 -0.008 -0.001 0.020
C -1.887 0.138 -0.683 -0.122 0.011 -0.004
C -2.347 0.111 -2.128 -2.281 0.404 -0.048
N -2.123 -1.215 -2.696 -0.130 0.029 -0.035
H 3.069 1.510 0.969 -0.003 -0.002 0.002
H 1.703 1.735 -0.121 -0.001 0.006 -0.005
H 1.507 2.005 1.619 0.002 0.000 -0.009
H 2.104 -0.678 0.300 0.006 -0.009 -0.011
H 3.109 -0.451 2.577 -0.007 0.001 -0.005
H 1.792 -1.625 2.582 -0.002 -0.005 -0.003
H 1.533 -0.004 3.226 0.005 -0.005 -0.012
H -0.193 -1.288 1.163 -0.003 -0.022 0.006
H -0.452 0.392 1.557 -0.001 -0.004 0.005
H -2.403 -0.634 -0.107 0.005 0.006 0.003
H -2.132 1.096 -0.214 0.007 -0.006 0.001
H -3.523 0.340 -2.161 2.568 -0.486 0.069
H -1.838 0.909 -2.678 -0.103 0.016 -0.009
H -1.132 -1.334 -2.864 0.026 0.019 0.012
H -2.582 -1.292 -3.594 0.017 0.004 0.040

## CC(=O)N[C@@H]1C(=O)OC[C@@H]1C1CC1

26
positions, forces
C -0.013 3.423 -0.329 -0.024 -0.006 0.013
C -0.213 2.011 -0.813 0.015 0.025 0.017
O 0.307 1.584 -1.831 -0.006 -0.005 -0.023
N -0.974 1.215 -0.019 -0.017 0.020 0.029
C -1.276 -0.128 -0.414 0.002 -0.006 -0.002
C -2.240 -0.742 0.583 -0.037 -0.039 0.033
O -3.026 -0.161 1.278 0.016 0.009 -0.009
O -2.065 -2.073 0.605 -0.041 0.058 0.045
C -0.968 -2.432 -0.269 1.405 1.085 3.042
C -0.140 -1.156 -0.430 0.040 0.011 0.052
C 0.841 -0.971 0.694 0.018 0.014 -0.021
C 2.184 -1.638 0.584 -0.015 0.000 -0.051
C 2.071 -0.143 0.462 -0.016 -0.003 0.027
H 0.992 3.507 0.081 -0.001 -0.004 0.000
H -0.086 4.095 -1.179 -0.003 0.000 0.003
H -0.730 3.714 0.436 0.019 -0.005 -0.019
H -1.518 1.601 0.735 0.016 -0.013 -0.027
H -1.762 -0.137 -1.396 0.004 0.000 -0.001
H -0.424 -3.237 0.213 0.040 0.022 0.061
H -1.353 -2.750 -1.139 -1.434 -1.159 -3.200
H 0.386 -1.140 -1.383 0.003 -0.001 -0.005
H 0.409 -0.926 1.687 -0.005 -0.003 0.003
H 2.387 -2.199 -0.318 0.000 0.007 0.015
H 2.626 -2.045 1.479 0.009 -0.006 0.028
H 2.184 0.293 -0.519 0.008 0.004 -0.012
H 2.438 0.457 1.280 0.000 -0.003 0.000

## C=C(CO/C=C/CCl)c1ccc(Cl)cc1

27
positions, forces
C -1.886 -0.036 -1.701 0.002 0.013 -0.026
C -1.221 0.520 -0.684 0.020 0.023 0.004
C -0.633 1.902 -0.837 -0.014 0.009 -0.009
O 0.619 2.067 -0.186 -0.002 -0.006 -0.008
C 1.658 1.344 -0.658 0.015 -0.002 0.014
C 1.693 0.547 -1.730 0.001 0.005 -0.004
C 2.937 -0.178 -2.077 0.010 0.002 0.050
Cl 2.742 -1.958 -1.830 -0.005 -0.009 -0.005
C -1.071 -0.155 0.620 -0.001 -0.003 0.019
C -0.847 -1.532 0.676 -0.017 0.060 -0.011
C -0.735 -2.192 1.893 -0.638 3.753 -0.090
C -0.842 -1.462 3.068 -0.017 0.068 -0.050
Cl -0.707 -2.274 4.591 0.005 -0.006 -0.007
C -1.043 -0.088 3.043 0.006 0.037 0.041
C -1.145 0.559 1.819 -0.004 -0.049 -0.011
H -1.949 0.458 -2.662 0.002 -0.002 0.007
H -2.394 -0.982 -1.592 -0.011 -0.017 0.002
H -0.544 2.151 -1.898 0.002 -0.003 0.003
H -1.277 2.644 -0.367 -0.002 -0.002 0.001
H 2.531 1.488 -0.035 0.002 0.001 -0.004
H 0.823 0.368 -2.342 -0.005 -0.001 -0.004
H 3.771 0.125 -1.451 -0.009 0.001 -0.011
H 3.209 -0.068 -3.121 0.004 0.006 -0.029
H -0.729 -2.088 -0.244 -0.001 0.001 0.017
H -0.569 -3.170 1.929 0.661 -3.884 0.132
H -1.113 0.463 3.970 0.003 -0.014 -0.026
H -1.291 1.630 1.804 -0.003 0.019 0.000